Enthalpies of isomers (computed, gas phase, 298.15 K):

**C5H6BrClO (±0.8 kJ/mol)**

isomer	relative enthalpy (kJ/mol)
C=C[C@H](Cl)O/C=C\Br	0
C=C[C@H](Cl)O/C=C/Br	4

**C10H15NO (±0.9 kJ/mol)**

isomer	relative enthalpy (kJ/mol)
C=C[C@H](COC)C[C@H](C#N)C=C	0
C=C[C@H](COC)C[C@@H](C#N)C=C	4

**C5H8OS (±0.7 kJ/mol)**

isomer	relative enthalpy (kJ/mol)
CC(=O)C/C=C\S	0
CC(=O)C/C=C/S	6

**C12H13N3O (±3 kJ/mol)**

isomer	relative enthalpy (kJ/mol)
C#Cc1cc(CCO)c2n[nH]nc2c1CC	0
CC(=O)Nc1ccnnc1C#CC1CCC1	51

**C9H17NO (±0.9 kJ/mol)**

isomer	relative enthalpy (kJ/mol)
CO[C@]12CCC[C@H]1CCNC2	0
CO[C@]12CCC[C@@H]1CCNC2	3

**C12H17N5O4S2 (±1.4 kJ/mol)**

isomer	relative enthalpy (kJ/mol)
NS(=O)(=O)[C@H]1CC[C@H](/N=N/[C@@H]2CO2)S[C@@H]1NC(=O)c1ccc[nH]1	0
NS(=O)(=O)[C@H]1CC[C@H](/N=N/[C@H]2CO2)S[C@H]1NC(=O)c1ccc[nH]1	0
NS(=O)(=O)[C@H]1CC[C@H](/N=N/[C@H]2CO2)S[C@@H]1NC(=O)c1ccc[nH]1	4

**C6H8O2 (±0.8 kJ/mol)**

isomer	relative enthalpy (kJ/mol)
C#C[C@H]1O[C@H]1COC	0
C#C[C@H]1O[C@@H]1COC	0

**C11H22F3NSi (±1.1 kJ/mol)**

isomer	relative enthalpy (kJ/mol)
C[Si](C)(C)[C@H]1CC[C@H](CN)[C@@H](C(F)(F)F)C1	0
C[Si](C)(C)[C@H]1CC[C@@H](CN)[C@@H](C(F)(F)F)C1	7
C[Si](C)(C)[C@H]1CC[C@H](CN)[C@H](C(F)(F)F)C1	8
C[Si](C)(C)[C@H]1CC[C@@H](CN)[C@H](C(F)(F)F)C1	10